Proton affinities of NC(=O)CCCCC[N+](=O)[O-], calculated (gas phase, 298.15 K, ±0.02 eV)

ion formed: atom; proton affinity (eV)
- NC(=[OH+])CCCCC[N+](=O)[O-]: O; 9.505